Geometry and vibrations, calculated (gas phase, Å, at the energy minimum):

**CO[C@H]1[C@H](NC(C)=O)CCC[C@H](B(O)O)N1CC(O)O, C11H23BN2O6**

Vibrational wavenumbers, cm⁻¹: 28, 30, 38, 53, 60, 62, 71, 93, 112, 135, 145, 168, 174, 194, 219, 232, 248, 264, 288, 306, 314, 340, 351, 386, 396, 427, 439, 445, 454, 492, 508, 521, 534, 577, 592, 607, 622, 640, 669, 690, 702, 795, 826, 867, 884, 896, 932, 971, 984, 995, 1000, 1026, 1032, 1041, 1058, 1060, 1082, 1086, 1095, 1111, 1127, 1143, 1163, 1166, 1185, 1191, 1204, 1224, 1249, 1259, 1271, 1281, 1298, 1305, 1318, 1336, 1364, 1367, 1379, 1393, 1397, 1401, 1404, 1407, 1423, 1433, 1443, 1449, 1475, 1480, 1481, 1483, 1493, 1494, 1498, 1501, 1507, 1536, 1540, 1746, 2957, 2986, 2998, 3012, 3018, 3028, 3037, 3052, 3056, 3057, 3076, 3077, 3078, 3092, 3115, 3141, 3142, 3148, 3628, 3775, 3804, 3827, 3849
Zero-point energy: 230.3 kcal/mol
Entropy at 298.15 K (vibrations below 60 cm^-1 counted as 60): 648.3 J/(mol K)
Rotational constants (GHz): 0.416, 0.235, 0.206

43
CO[C@H]1[C@H](NC(C)=O)CCC[C@H](B(O)O)N1CC(O)O
C 1.081 2.640 0.460
O 1.279 1.267 0.753
C 0.476 0.385 -0.001
C 1.043 -1.001 0.322
N 2.382 -1.047 -0.254
C 3.298 -1.946 0.205
C 4.703 -1.774 -0.318
O 2.998 -2.851 0.965
C 0.194 -2.175 -0.171
C -0.594 -1.949 -1.461
C -1.930 -1.256 -1.211
C -1.833 0.229 -0.849
B -1.591 1.210 -2.075
O -1.276 2.515 -1.849
O -1.768 0.773 -3.351
N -0.929 0.597 0.249
C -1.367 0.282 1.592
C -2.496 1.181 2.068
O -2.849 0.880 3.390
O -2.070 2.515 1.936
H 1.856 3.181 0.996
H 0.103 2.978 0.805
H 1.183 2.830 -0.611
H 0.622 0.583 -1.075
H 1.144 -1.077 1.407
H 2.748 -0.185 -0.621
H 5.382 -1.720 0.529
H 4.823 -0.889 -0.940
H 4.964 -2.655 -0.900
H 0.869 -3.021 -0.276
H -0.509 -2.452 0.618
H -0.795 -2.920 -1.915
H -0.000 -1.393 -2.192
H -2.559 -1.330 -2.100
H -2.449 -1.801 -0.416
H -2.835 0.533 -0.516
H -1.177 2.655 -0.900
H -1.663 1.483 -3.988
H -1.700 -0.756 1.713
H -0.521 0.448 2.264
H -3.412 1.016 1.499
H -2.054 0.944 3.928
H -2.770 3.070 2.288

**CS(=O)(=O)[SiH2]Cc1cccs1, C6H10O2S2Si**

Vibrational wavenumbers, cm⁻¹: 39, 49, 83, 95, 126, 182, 188, 214, 284, 297, 332, 350, 437, 482, 499, 552, 567, 593, 626, 667, 707, 711, 754, 762, 785, 840, 860, 870, 919, 938, 963, 972, 1056, 1090, 1113, 1140, 1190, 1219, 1283, 1322, 1338, 1392, 1440, 1451, 1459, 1480, 1575, 2264, 2289, 3040, 3047, 3100, 3154, 3168, 3215, 3228, 3257
Zero-point energy: 94.4 kcal/mol
Entropy at 298.15 K (vibrations below 60 cm^-1 counted as 60): 467.0 J/(mol K)
Rotational constants (GHz): 1.335, 0.517, 0.464

21
CS(=O)(=O)[SiH2]Cc1cccs1
C 1.944 0.929 0.078
S 1.096 1.342 -1.422
O 1.669 2.576 -1.908
O 1.105 0.169 -2.269
Si -1.018 1.744 -0.911
C -1.873 0.094 -0.696
C -1.183 -0.760 0.320
C -0.365 -1.832 0.091
C 0.203 -2.362 1.284
C -0.187 -1.679 2.398
S -1.248 -0.392 2.003
H 1.489 0.047 0.523
H 2.970 0.724 -0.224
H 1.909 1.785 0.748
H -1.021 2.549 0.323
H -1.499 2.506 -2.073
H -2.922 0.261 -0.441
H -1.850 -0.416 -1.661
H -0.159 -2.204 -0.901
H 0.867 -3.212 1.310
H 0.074 -1.869 3.425

**Fc1ccc(C[C@H](F)c2ccccc2)cc1, C14H12F2**

Vibrational wavenumbers, cm⁻¹: 26, 29, 44, 77, 109, 182, 206, 267, 309, 335, 391, 408, 421, 427, 433, 513, 538, 567, 612, 626, 646, 710, 725, 769, 784, 791, 831, 848, 862, 866, 930, 955, 973, 978, 990, 1008, 1018, 1035, 1044, 1055, 1068, 1104, 1115, 1172, 1178, 1183, 1198, 1228, 1241, 1265, 1311, 1320, 1325, 1338, 1354, 1372, 1400, 1449, 1488, 1494, 1535, 1554, 1635, 1644, 1656, 1660, 3050, 3060, 3107, 3172, 3175, 3182, 3183, 3191, 3200, 3208, 3216, 3216
Zero-point energy: 139.5 kcal/mol
Entropy at 298.15 K (vibrations below 60 cm^-1 counted as 60): 481.2 J/(mol K)
Rotational constants (GHz): 0.845, 0.350, 0.277

28
Fc1ccc(C[C@H](F)c2ccccc2)cc1
F 3.361 -1.205 -3.061
C 2.337 -1.334 -2.200
C 2.494 -2.150 -1.095
C 1.426 -2.281 -0.214
C 0.224 -1.607 -0.430
C -0.898 -1.722 0.563
C -0.744 -0.731 1.713
F -1.753 -1.006 2.634
C -0.841 0.702 1.275
C 0.314 1.442 1.041
C 0.229 2.750 0.575
C -1.015 3.327 0.349
C -2.173 2.592 0.588
C -2.087 1.282 1.044
C 0.109 -0.791 -1.554
C 1.163 -0.649 -2.450
H 3.427 -2.672 -0.941
H 1.530 -2.923 0.651
H -1.859 -1.536 0.082
H -0.925 -2.724 0.992
H 0.207 -0.900 2.222
H 1.283 0.993 1.218
H 1.131 3.317 0.397
H -1.084 4.346 -0.004
H -3.142 3.041 0.421
H -2.985 0.713 1.239
H -0.813 -0.253 -1.730
H 1.083 -0.022 -3.326

**Nc1cc(B(O)O)on1, C3H5BN2O3**

Vibrational wavenumbers, cm⁻¹: 65, 119, 127, 276, 319, 334, 357, 472, 525, 569, 574, 617, 639, 708, 726, 743, 822, 948, 975, 1014, 1030, 1048, 1114, 1151, 1253, 1361, 1463, 1499, 1543, 1643, 1671, 3276, 3567, 3672, 3857, 3860
Zero-point energy: 62.8 kcal/mol
Entropy at 298.15 K (vibrations below 60 cm^-1 counted as 60): 376.1 J/(mol K)
Rotational constants (GHz): 4.422, 0.979, 0.802

14
Nc1cc(B(O)O)on1
N -1.964 0.275 -2.286
C -1.186 0.377 -1.147
C -0.103 -0.467 -0.768
C 0.264 -0.006 0.454
B 1.350 -0.415 1.497
O 2.188 -1.432 1.182
O 1.457 0.226 2.689
O -0.533 1.034 0.797
N -1.445 1.277 -0.230
H -1.446 0.013 -3.108
H -2.531 1.093 -2.444
H 0.324 -1.290 -1.312
H 2.816 -1.612 1.885
H 0.808 0.925 2.792

**N#Cn1nc([N+](=O)[O-])nc1F, C3FN5O2**

Vibrational wavenumbers, cm⁻¹: 29, 103, 123, 186, 210, 352, 385, 400, 468, 475, 628, 636, 676, 702, 784, 788, 868, 1014, 1160, 1307, 1329, 1421, 1435, 1555, 1630, 1660, 2323
Zero-point energy: 32.4 kcal/mol
Entropy at 298.15 K (vibrations below 60 cm^-1 counted as 60): 390.1 J/(mol K)
Rotational constants (GHz): 2.548, 0.756, 0.583

11
N#Cn1nc([N+](=O)[O-])nc1F
N -0.705 -0.397 -3.551
C -0.537 -0.264 -2.415
N -0.392 -0.097 -1.083
N 0.821 -0.204 -0.452
C 0.464 0.037 0.783
N 1.461 0.030 1.850
O 1.051 0.275 2.969
O 2.605 -0.219 1.519
N -0.847 0.291 1.035
C -1.344 0.198 -0.153
F -2.577 0.350 -0.503

**COC(=O)NC(=O)NOC(F)(F)F, C4H5F3N2O4**

Vibrational wavenumbers, cm⁻¹: 39, 58, 60, 103, 108, 142, 149, 186, 253, 264, 324, 378, 427, 452, 495, 590, 593, 622, 668, 699, 759, 764, 774, 793, 903, 977, 1012, 1108, 1156, 1190, 1226, 1230, 1257, 1272, 1300, 1314, 1471, 1499, 1509, 1527, 1533, 1793, 1834, 3074, 3162, 3192, 3510, 3633
Zero-point energy: 73.5 kcal/mol
Entropy at 298.15 K (vibrations below 60 cm^-1 counted as 60): 472.5 J/(mol K)
Rotational constants (GHz): 2.009, 0.354, 0.322

18
COC(=O)NC(=O)NOC(F)(F)F
C 3.140 -1.903 -0.628
O 2.641 -0.730 0.032
C 1.353 -0.476 -0.200
O 0.631 -1.149 -0.900
N 0.983 0.663 0.470
C -0.263 1.304 0.463
O -0.395 2.403 0.927
N -1.285 0.516 -0.033
O -2.398 1.262 -0.423
C -3.450 0.979 0.406
F -4.446 1.738 0.000
F -3.181 1.239 1.673
F -3.813 -0.296 0.322
H 3.055 -1.791 -1.705
H 4.177 -1.976 -0.328
H 2.582 -2.778 -0.308
H 1.699 1.173 0.959
H -1.031 -0.178 -0.728